# Computed geometry (gas phase, Å, at the energy minimum)

36
C11H21NOS2
H 1.43 -0.88 0.88
S -0.25 -1.21 3.20
H 1.47 1.76 1.71
H -0.22 1.55 1.43
O -3.21 -0.92 -1.23
C -1.93 -0.80 2.71
C -0.15 -0.35 -0.43
H 2.26 -0.90 -1.80
H 2.12 0.61 -3.84
H 0.21 1.07 3.75
H -3.20 -0.49 1.01
N -2.10 -1.75 -0.85
C 0.62 0.36 3.03
C 0.69 1.00 1.64
H 3.51 0.31 -1.96
C -2.14 -0.35 1.26
H -0.25 1.28 -3.73
C -1.30 -1.12 0.23
H -2.47 -1.74 2.88
C 1.03 0.06 0.47
H -2.58 -2.55 -0.46
H 1.90 1.79 -0.46
C 2.15 0.73 -0.36
H 0.24 -1.05 -1.16
H -2.79 -0.27 -1.81
H 3.05 0.69 0.25
H -0.03 -0.38 -3.21
H -0.83 -1.97 0.73
S -0.75 1.04 -1.45
H 1.86 1.98 -2.77
H 1.63 0.11 3.37
C 2.44 0.18 -1.76
C 0.19 0.66 -2.96
H -2.34 -0.07 3.40
H -1.97 0.72 1.17
C 1.69 0.90 -2.88
SMILES: ON[C@@H]1CCSCC[C@@H]2CCCCS[C@@H]21

36
C11H21NOS2
H -0.50 -0.50 1.06
H -2.57 2.18 0.51
H -1.92 3.41 2.50
H 2.63 -1.00 -0.47
H -0.12 -0.14 -3.66
H 0.50 -1.52 2.75
H 2.13 -1.30 3.35
N -0.80 1.96 1.99
H -1.50 -0.82 -1.05
H -1.81 3.37 -1.35
C 1.53 -1.35 2.45
C 2.03 -2.48 1.55
H -0.42 -1.78 -2.00
S 1.63 0.31 1.72
H -2.30 0.61 -0.18
H 0.14 2.33 0.13
C -0.53 1.59 0.59
H 0.26 -2.69 0.33
S -0.67 1.88 -2.70
O -1.11 3.37 1.99
H 1.90 -3.42 2.10
C 0.18 0.22 0.59
H 1.08 0.55 -1.31
C 1.34 -2.59 0.20
C -0.59 -0.76 -1.65
H -1.84 -0.12 -3.31
H 1.67 -3.52 -0.27
H -2.92 2.14 -1.94
C 1.66 -1.42 -0.74
C -0.85 0.10 -2.89
H 3.10 -2.35 1.39
H 1.77 -1.79 -1.77
H 0.08 1.91 2.49
C -1.89 1.61 -0.13
C 0.61 -0.30 -0.80
C -1.94 2.30 -1.49
SMILES: ON[C@@H]1CCSCC[C@@H]2CCCCS[C@H]21

36
C11H21NOS2
H 3.15 -1.32 -2.40
H -2.09 -1.26 1.17
H 1.27 3.53 2.03
H -1.59 1.02 -2.24
H -0.89 1.81 1.18
S -3.36 0.76 1.07
O 1.44 2.72 1.56
N 0.76 1.75 2.39
H -0.37 -0.70 2.83
H -0.42 -0.62 -2.85
C 0.46 0.38 0.33
H 1.07 -2.32 -2.94
H -1.27 1.93 -0.79
C 2.85 -0.84 -0.35
H -3.68 1.22 -1.17
H 1.11 1.15 -0.09
C -1.54 0.94 -1.15
H -2.88 -0.88 2.69
C 1.10 -1.83 -1.97
H 0.97 0.31 -2.36
H -1.26 0.73 3.34
S 1.59 -0.92 0.95
H 0.59 -2.49 -1.28
H 2.94 -2.73 -1.38
H 1.51 1.09 2.60
C -0.21 1.04 1.55
C -1.00 0.13 2.47
H -3.18 -0.45 -0.98
C 0.31 -0.51 -2.06
C -0.46 -0.11 -0.79
C -2.28 -0.45 1.88
H 2.94 0.21 -0.63
C -2.95 0.57 -0.68
C 2.57 -1.72 -1.57
H 3.79 -1.13 0.12
H -0.97 -1.01 -0.45
SMILES: ON[C@@H]1CCSCC[C@H]2CCCCS[C@@H]21

42
C18H20N2O2
C 0.13 -2.46 -1.81
C -0.65 -1.55 -2.74
C 2.08 2.17 3.62
C -1.28 -1.57 0.12
C -1.10 -0.28 -2.01
H 0.42 -3.38 -2.32
C -0.36 -0.09 1.73
C -0.12 3.25 4.60
H -1.34 0.10 -5.26
H -1.60 -3.39 -0.91
C -0.30 2.22 3.72
C 2.11 0.07 1.80
H -2.28 0.29 -0.28
H 2.13 -0.74 1.09
H 4.26 0.23 1.89
H -1.75 1.62 -2.90
H 0.13 -1.71 -4.78
H -2.90 -1.09 -1.18
N 2.17 3.20 4.51
O -1.46 0.11 2.18
H -0.19 0.22 -1.65
C -1.69 0.56 -3.14
C 0.06 -0.99 -3.97
H -1.94 -1.85 0.93
C 0.89 0.54 2.24
H 1.08 -0.71 -3.69
H -0.97 3.76 5.05
H -2.70 0.21 -3.35
C 0.86 1.62 3.18
N 1.08 3.74 4.99
H 4.22 2.11 3.53
H -1.28 1.87 3.46
O -0.12 -0.91 0.70
C -1.98 -0.60 -0.83
H 1.04 -1.96 -1.49
C 3.33 0.63 2.26
H -1.56 -2.07 -3.07
C 3.32 1.66 3.15
C -0.73 -2.80 -0.59
H -0.10 1.12 -4.55
H -0.18 -3.40 0.13
C -0.76 0.27 -4.35
SMILES: O=C(O[C@@H]1CC[C@@H]2CCC[C@H]2C1)c1cccc2nnccc12